Calculated conformers of CCOC[Si](C)(C)[C@@]12C[C@@H](CN)[C@H](O)C[C@H]1NCO2 (isolated molecules, atoms numbered as in the SMILES, hydrogens last, ±0.4 kJ/mol)

conformer,shape,relative energy (kJ/mol)
1,C1-C2-O3-C4 -70°; C2-O3-C4-Si5 -175°; O3-C4-Si5-C6 -56°; C4-Si5-C8-C9 -55°; C9-C10-C11-N12 -172°; hydrogen bond O14-H···N12 1.91 Å,0.0
2,C1-C2-O3-C4 177°; C2-O3-C4-Si5 176°; O3-C4-Si5-C6 -62°; C4-Si5-C8-C9 180°; C9-C10-C11-N12 -59°; hydrogen bond N17-H···O3 2.04 Å,7.4
3,C1-C2-O3-C4 -76°; C2-O3-C4-Si5 -178°; O3-C4-Si5-C6 -58°; C4-Si5-C8-C9 -175°; C9-C10-C11-N12 -171°; hydrogen bond O14-H···N12 1.93 Å,14.4
4,C1-C2-O3-C4 71°; C2-O3-C4-Si5 171°; O3-C4-Si5-C6 167°; C4-Si5-C8-C9 -52°; C9-C10-C11-N12 63°,15.4
5,C1-C2-O3-C4 80°; C2-O3-C4-Si5 -175°; O3-C4-Si5-C6 -159°; C4-Si5-C8-C9 -169°; C9-C10-C11-N12 -171°; hydrogen bond O14-H···N12 1.93 Å,17.7